# Electron affinities of radicals, computed (gas phase, 298.15 K, ±0.7 kcal/mol)

radical: anion | electron affinity (kcal/mol)
COC(=O)[C](Oc1nccc(S(N)(=O)=O)n1)c1ccccc1: COC(=O)[C-](Oc1nccc(S(N)(=O)=O)n1)c1ccccc1 | 56.3
N#Cc1cccc(CC[O])c1: N#Cc1cccc(CC[O-])c1 | 56.8
COC(=O)C(Oc1nccc(S([NH])(=O)=O)n1)c1ccccc1: COC(=O)C(Oc1nccc(S([NH-])(=O)=O)n1)c1ccccc1 | 90.8